## Interaction energies, computed (isolated molecules, molecules kept rigid in the shapes that they have in contact, zero with the same shapes far apart, ±0.004 eV)

### C#C/C(C)=N/C and CC, C···C

distance (Å): interaction energy (eV)
- 3.04: -0.049
- 3.24: -0.104
- 3.44: -0.116
- 3.64: -0.109
- 3.84: -0.095
- 4.14: -0.071
- 4.44: -0.052
- 4.94: -0.030
- 5.44: -0.017
- 6.44: -0.007
- 7.44: -0.003
- 9.44: -0.001

### [SiH3][C@@H]1C=CC1 and c1ccsc1, H···S

- 2.56: -0.071
- 2.76: -0.132
- 2.96: -0.146
- 3.16: -0.137
- 3.36: -0.120
- 3.66: -0.093
- 3.96: -0.070
- 4.46: -0.042
- 4.96: -0.026
- 5.96: -0.010
- 6.96: -0.004
- 8.96: -0.001

### C/N=C/CC=O and COC, C···O

- 2.38: -0.122
- 2.58: -0.231
- 2.78: -0.256
- 2.98: -0.242
- 3.18: -0.212
- 3.48: -0.162
- 3.78: -0.120
- 4.28: -0.072
- 4.78: -0.043
- 5.78: -0.017
- 6.78: -0.008
- 8.78: -0.003

### COCC=N and C1CO1, N···O

- 2.68: -0.106
- 2.88: -0.205
- 3.08: -0.226
- 3.28: -0.214
- 3.48: -0.190
- 3.78: -0.150
- 4.08: -0.115
- 4.58: -0.074
- 5.08: -0.048
- 6.08: -0.022
- 7.08: -0.011
- 9.08: -0.004

### CCl and [SiH4], Cl···Si

- 3.19: -0.030
- 3.39: -0.069
- 3.59: -0.078
- 3.79: -0.073
- 3.99: -0.063
- 4.29: -0.047
- 4.59: -0.033
- 5.09: -0.018
- 5.59: -0.010
- 6.59: -0.004
- 7.59: -0.002
- 9.59: 0.000

### Nc1ccccc1 and NN, H···N

- 1.73: -0.119
- 1.93: -0.264
- 2.13: -0.297
- 2.33: -0.279
- 2.53: -0.243
- 2.83: -0.185
- 3.13: -0.136
- 3.63: -0.081
- 4.13: -0.049
- 5.13: -0.021
- 6.13: -0.010
- 8.13: -0.004